Electron affinities of radicals, computed (gas phase, 298.15 K, from a machine-learned potential, ±0.017 eV)

| radical | anion | electron affinity (eV) |
| --- | --- | --- |
| N#CC=C[S] | N#CC=C[S-] | 3.107 |